Computed positions (Å), relaxed molecules. Atoms in the order of the SMILES, hydrogens last

## N#CCC#CCN

atom x y z
N1 -1.999 -2.866 -1.409
C2 -0.975 -2.332 -1.430
C3 0.333 -1.667 -1.463
C4 0.346 -0.429 -0.684
C5 0.361 0.593 -0.046
C6 0.353 1.812 0.779
N7 -0.273 1.667 2.088
H8 1.077 -2.366 -1.080
H9 0.585 -1.464 -2.503
H10 1.379 2.148 0.921
H11 -0.161 2.604 0.236
H12 0.199 0.942 2.612
H13 -1.230 1.360 1.976

## FC/C=C/[C@H]1C[C@@H]1Oc1ccccc1

atom x y z
F1 1.056 4.346 0.413
C2 1.632 3.579 1.425
C3 1.685 2.151 1.016
C4 1.045 1.186 1.680
C5 1.070 -0.235 1.313
C6 0.880 -1.306 2.373
C7 -0.208 -1.033 1.405
O8 -0.436 -2.025 0.455
C9 -0.901 -1.603 -0.763
C10 -1.075 -0.268 -1.110
C11 -1.547 0.045 -2.385
C12 -1.843 -0.953 -3.301
C13 -1.664 -2.286 -2.938
C14 -1.195 -2.615 -1.677
H15 2.627 3.988 1.597
H16 1.028 3.708 2.322
H17 2.280 1.911 0.142
H18 0.448 1.454 2.549
H19 1.705 -0.506 0.481
H20 0.742 -0.986 3.395
H21 1.428 -2.225 2.236
H22 -1.101 -0.519 1.743
H23 -0.837 0.523 -0.416
H24 -1.677 1.085 -2.653
H25 -2.206 -0.699 -4.286
H26 -1.890 -3.074 -3.643
H27 -1.048 -3.643 -1.379

## C=C/C=C/C=C\C=C\c1ccccc1

atom x y z
C1 -5.120 2.258 -2.670
C2 -4.057 1.666 -2.106
C3 -2.891 2.384 -1.642
C4 -1.827 1.789 -1.063
C5 -0.673 2.521 -0.600
C6 0.430 1.995 -0.020
C7 0.671 0.598 0.251
C8 1.806 0.164 0.832
C9 2.154 -1.219 1.153
C10 1.311 -2.304 0.880
C11 1.691 -3.597 1.207
C12 2.922 -3.839 1.813
C13 3.769 -2.773 2.089
C14 3.386 -1.478 1.762
H15 -5.152 3.330 -2.809
H16 -5.974 1.686 -3.001
H17 -4.051 0.589 -1.978
H18 -2.888 3.463 -1.772
H19 -1.846 0.713 -0.938
H20 -0.708 3.596 -0.739
H21 1.220 2.677 0.275
H22 -0.095 -0.114 -0.028
H23 2.553 0.905 1.098
H24 0.353 -2.140 0.408
H25 1.026 -4.421 0.990
H26 3.213 -4.848 2.067
H27 4.727 -2.947 2.559
H28 4.047 -0.650 1.980